# Geometry, calculated (isolated molecules, Å, at the energy minimum)

23
C7H12BrN3
H -2.664 2.112 2.244
N -0.246 -0.386 -0.621
C -1.783 0.656 1.009
H -0.113 -2.981 -0.993
H -0.985 3.777 1.375
C -0.725 0.706 0.130
H 0.576 2.456 -0.397
H 0.582 -0.845 -2.482
H 1.352 0.549 -1.705
H 1.667 0.067 1.206
Br -2.899 -0.764 1.444
C 0.809 -2.613 -0.547
H 1.548 -2.473 -1.337
H -0.077 -1.537 1.066
N -1.946 1.886 1.583
C 0.551 -1.321 0.203
H 1.201 -3.357 0.142
C 0.399 0.025 -1.857
H -0.269 0.694 -2.395
H 2.469 -0.639 -0.031
N 1.810 -0.809 0.718
C -1.017 2.748 1.068
C -0.240 2.050 0.175

Structure: C[C@@H](N)N(C)c1cc[nH]c1Br

42
C13H19N7O2S
H -0.934 -4.218 -1.418
H 0.802 -1.756 2.481
C -1.592 -3.117 0.299
H 1.593 1.752 1.836
H 3.679 -1.012 -1.759
H -2.217 -3.920 0.666
H -0.078 2.949 -2.467
H 1.297 1.801 3.437
O 2.860 -0.914 -1.267
N -3.430 2.089 0.569
C 0.253 0.354 2.456
N 0.858 1.680 2.532
N -2.549 1.151 0.221
H 0.759 -0.440 -3.823
O 2.583 0.938 -2.597
C 0.796 0.149 -1.174
H -0.386 0.256 3.344
H -2.067 -1.767 1.913
H -1.632 2.465 3.077
N -0.579 0.326 1.249
N 0.372 2.399 -1.749
H 2.347 -1.222 -3.936
H 2.068 1.713 -2.313
C -0.702 -0.900 0.513
C 0.019 -1.043 -0.680
C -0.874 -3.286 -0.872
C 1.271 -0.775 2.450
C 1.498 -1.027 -3.282
S 0.819 -2.633 -2.838
C -0.070 -2.256 -1.373
C -1.510 -1.919 0.998
C 1.962 -0.210 -2.086
H 1.900 -0.724 1.560
H 0.125 2.798 -0.846
C -1.680 1.163 1.236
H 1.904 -0.666 3.328
C -2.094 2.140 2.166
H 1.240 0.647 -0.306
H -4.235 2.286 0.005
N -0.129 1.057 -1.856
N -3.213 2.703 1.712
H -1.038 0.990 -1.406

Structure: C[C@@H](N)N(c1cn[nH]n1)c1cccc2c1[C@H](NN)C(O)(O)CS2